Conformers of Cc1ccc2nc(C3CC3)[nH]c2c1 (calculated, isolated molecules, atoms numbered as in the SMILES, hydrogens last, machine-learned potential, ±0.4 kJ/mol):

conformer  shape              ΔE (kJ/mol)
1          N6-C7-C8-C9 36°    0.0
2          N6-C7-C8-C9 -144°  6.9